Isomers of C9H16N2S (computed, gas phase, 298.15 K, from a machine-learned potential, ±0.9 kJ/mol)

isomer: ΔH relative to the lowest isomer listed (kJ/mol)
C#C[C@@H]1CCCC[C@](S)(NN)C1: 0.7
C#C[C@@H]1CCCC[C@@](S)(NN)C1: 0.0